Geometry (calculated, gas phase, Å, at the energy minimum):

16
C8H5ClN2
C -0.30 0.41 0.42
C 1.71 1.67 0.13
C 2.15 0.64 -0.74
N 1.46 -0.44 -1.04
H 0.09 2.31 1.38
C -1.80 -1.78 -0.16
H 2.35 2.52 0.32
H 3.13 0.72 -1.20
C -1.59 0.19 0.96
C 0.23 -0.56 -0.46
N -2.32 -0.87 0.69
C 0.48 1.56 0.71
H -2.02 0.92 1.64
C -0.56 -1.69 -0.75
Cl -2.79 -3.15 -0.49
H -0.19 -2.45 -1.42
SMILES: Clc1cc2ncccc2cn1

26
C12H8ClN3OS
N -1.13 1.73 -2.00
H -1.14 2.50 0.37
H -2.24 0.90 -3.65
C -1.34 1.39 -3.33
N -1.26 -2.35 0.66
O 0.63 2.35 -3.22
Cl 2.47 1.90 2.23
C 0.03 2.29 -2.00
H 0.47 -4.92 1.96
H 2.59 -0.90 2.64
H -0.01 1.72 -5.10
C 1.38 0.63 1.76
C -0.38 -1.38 1.03
C -0.66 -0.04 0.70
H 0.11 3.07 1.49
C 0.20 0.97 1.05
C 0.81 -1.70 1.73
N 1.12 -2.98 2.07
C 0.25 -3.89 1.71
H -1.56 0.18 0.14
C -0.10 2.39 0.68
S 0.94 2.98 -0.69
C -0.28 1.77 -4.06
C 1.69 -0.66 2.10
H -1.62 -4.37 0.72
C -0.94 -3.58 1.00
SMILES: Clc1cc2nccnc2cc1CSc1ncco1